Bond lengths and angles (computed, isolated molecules, atoms numbered as in the SMILES, hydrogens last)

**C#CN1C[C@@H]2C[C@@H](C(C)(C)CF)CN[C@@]2(NN)[C@H]2NCN[C@@H]21**

bond     length (Å)
C1#C2    1.209
C2-N3    1.345
N3-C4    1.487
C4-C5    1.523
C5-C6    1.524
C6-C7    1.548
C7-C8    1.545
C8-C9    1.529
C8-C10   1.530
C8-C11   1.522
C11-F12  1.389
C7-C13   1.532
C13-N14  1.466
N14-C15  1.449
C15-N16  1.476
N16-N17  1.467
C15-C18  1.543
C18-N19  1.458
N19-C20  1.478
C20-N21  1.472
N21-C22  1.449
C22-N3   1.455
C15-C5   1.536
C22-C18  1.511

angle      value (degrees)
C1-C2-N3   178.9
C2-N3-C4   116.2
C2-N3-C22  114.5
C4-N3-C22  114.0
N3-C4-C5   110.3
C4-C5-C6   115.9
C4-C5-C15  112.0
C6-C5-C15  110.2
C5-C6-C7   110.1
C6-C7-C8   112.8
C6-C7-C13  109.7
C8-C7-C13  113.8
C7-C8-C9   112.7
C7-C8-C10  109.8

**Cc1ccc(-c2ccc(S)[nH]2)cc1**

bond     length (Å)
C1-C2    1.502
C2:C3    1.392
C3:C4    1.390
C4:C5    1.396
C5-C6    1.460
C6:C7    1.383
C7:C8    1.415
C8:C9    1.377
C9-S10   1.746
C9:N11   1.373
C5:C12   1.399
C12:C13  1.386
C13:C2   1.396
N11:C6   1.369

angle      value (degrees)
C1-C2-C3   121.3
C1-C2-C13  120.8
C3-C2-C13  117.9
C2-C3-C4   121.2
C3-C4-C5   120.8
C4-C5-C6   121.6
C4-C5-C12  118.1
C6-C5-C12  120.3
C5-C6-C7   130.7
C5-C6-N11  122.2
C7-C6-N11  107.0
C6-C7-C8   107.9
C7-C8-C9   107.3
C8-C9-S10  130.9

**CC(C)[C@@H]1C[C@H]2CCCCO[C@@]2(Cc2nc[nH]n2)C1**

bond     length (Å)
C1-C2    1.524
C2-C3    1.524
C2-C4    1.526
C4-C5    1.533
C5-C6    1.530
C6-C7    1.532
C7-C8    1.528
C8-C9    1.524
C9-C10   1.516
C10-O11  1.421
O11-C12  1.417
C12-C13  1.544
C13-C14  1.487
C14:N15  1.367
N15:C16  1.315
C16:N17  1.342
N17:N18  1.353
C12-C19  1.542
C19-C4   1.543
C12-C6   1.547
N18:C14  1.324

angle       value (degrees)
C1-C2-C3    110.1
C1-C2-C4    111.4
C3-C2-C4    110.9
C2-C4-C5    114.5
C2-C4-C19   113.8
C5-C4-C19   103.8
C4-C5-C6    104.4
C5-C6-C7    111.8
C5-C6-C12   102.3
C7-C6-C12   112.9
C6-C7-C8    113.9
C7-C8-C9    114.8
C8-C9-C10   113.7
C9-C10-O11  110.3